# Effects of one substituent (calculated, isolated molecules, 298.15 K, ±0.5 kcal/mol)

## Bond dissociation enthalpy

{"substituent": "cyano", "molecule": "CN(C)N1CCC(C#N)CC1=O", "product": "CN(C)N1CC[C](C#N)CC1=O + [H]", "bond_dissociation_enthalpy_kcal_per_mol": 90.5}
{"substituent": "methoxycarbonyl", "molecule": "COC(=O)C1CCN(N(C)C)C(=O)C1", "product": "COC(=O)[C]1CCN(N(C)C)C(=O)C1 + [H]", "bond_dissociation_enthalpy_kcal_per_mol": 91.2}
{"substituent": "methylthio", "molecule": "CSC1CCN(N(C)C)C(=O)C1", "product": "CS[C]1CCN(N(C)C)C(=O)C1 + [H]", "bond_dissociation_enthalpy_kcal_per_mol": 92.2}
{"substituent": "hydroxy", "molecule": "CN(C)N1CCC(O)CC1=O", "product": "CN(C)N1CC[C](O)CC1=O + [H]", "bond_dissociation_enthalpy_kcal_per_mol": 95.1}
{"substituent": "tert-butyl", "molecule": "CN(C)N1CCC(C(C)(C)C)CC1=O", "product": "CN(C)N1CC[C](C(C)(C)C)CC1=O + [H]", "bond_dissociation_enthalpy_kcal_per_mol": 97.3}
{"substituent": "benzyl", "molecule": "CN(C)N1CCC(Cc2ccccc2)CC1=O", "product": "CN(C)N1CC[C](Cc2ccccc2)CC1=O + [H]", "bond_dissociation_enthalpy_kcal_per_mol": 97.8}
{"substituent": "ethyl", "molecule": "CCC1CCN(N(C)C)C(=O)C1", "product": "CC[C]1CCN(N(C)C)C(=O)C1 + [H]", "bond_dissociation_enthalpy_kcal_per_mol": 97.8}
{"substituent": "H", "molecule": "CN(C)N1CCCCC1=O", "product": "CN(C)N1CC[CH]CC1=O + [H]", "bond_dissociation_enthalpy_kcal_per_mol": 99.2}

{"substituent": "4-methoxyphenyl", "molecule": "COc1ccc(CCCc2cccs2)cc1", "product": "COc1ccc([CH]CCc2cccs2)cc1 + [H]", "bond_dissociation_enthalpy_kcal_per_mol": 88.7}
{"substituent": "hydroxy", "molecule": "OCCCc1cccs1", "product": "O[CH]CCc1cccs1 + [H]", "bond_dissociation_enthalpy_kcal_per_mol": 94.7}
{"substituent": "silyl", "molecule": "[SiH3]CCCc1cccs1", "product": "[SiH3][CH]CCc1cccs1 + [H]", "bond_dissociation_enthalpy_kcal_per_mol": 97.4}
{"substituent": "fluoromethyl", "molecule": "FCCCCc1cccs1", "product": "FC[CH]CCc1cccs1 + [H]", "bond_dissociation_enthalpy_kcal_per_mol": 100.1}
{"substituent": "difluoromethyl", "molecule": "FC(F)CCCc1cccs1", "product": "FC(F)[CH]CCc1cccs1 + [H]", "bond_dissociation_enthalpy_kcal_per_mol": 101.2}
{"substituent": "H", "molecule": "CCCc1cccs1", "product": "[CH2]CCc1cccs1 + [H]", "bond_dissociation_enthalpy_kcal_per_mol": 101.5}

## Deprotonation enthalpy

{"substituent": "2-furyl", "molecule": "CC(=O)CCNC(=O)Cc1ccco1", "product": "CC(=O)CCNC(=O)[CH-]c1ccco1", "deprotonation_enthalpy_kcal_per_mol": 354.9}
{"substituent": "methylthio", "molecule": "CSCC(=O)NCCC(C)=O", "product": "CS[CH-]C(=O)NCCC(C)=O", "deprotonation_enthalpy_kcal_per_mol": 359.8}
{"substituent": "chloro", "molecule": "CC(=O)CCNC(=O)CCl", "product": "CC(=O)CCNC(=O)[CH-]Cl", "deprotonation_enthalpy_kcal_per_mol": 363.1}
{"substituent": "2-hydroxyethyl", "molecule": "CC(=O)CCNC(=O)CCCO", "product": "CC(=O)CCNC(=O)[CH-]CCO", "deprotonation_enthalpy_kcal_per_mol": 367.8}
{"substituent": "cyclobutyl", "molecule": "CC(=O)CCNC(=O)CC1CCC1", "product": "CC(=O)CCNC(=O)[CH-]C1CCC1", "deprotonation_enthalpy_kcal_per_mol": 369.6}
{"substituent": "H", "molecule": "CC(=O)CCNC(C)=O", "product": "[CH2-]C(=O)NCCC(C)=O", "deprotonation_enthalpy_kcal_per_mol": 372.9}